# Tautomeric equilibria (calculated, gas phase, 298.15 K, ±0.018 eV)

tautomer A: tautomer B, ΔH (A to B) (eV), ΔG (A to B) (eV)
- C=Cc1nccc(S)n1: C=Cc1nc(=S)cc[nH]1, 0.463, 0.459
- C=Cc1nccc(S)n1: C=Cc1nccc(=S)[nH]1, 0.026, 0.038